Computed geometry (gas phase, Å, at the energy minimum)

27
C10H14O3
C 0.71 2.03 -1.64
H 1.53 1.64 -2.24
H -2.00 -2.79 -1.60
H -1.37 -1.99 1.45
C -0.01 1.05 -0.78
C -0.40 0.37 2.29
H -1.67 -0.89 0.14
O 0.88 -2.56 -0.55
C -0.31 -2.48 -0.33
H -1.91 -3.90 -0.24
C 1.34 1.50 1.32
C -1.31 -3.38 -0.99
C 0.42 3.33 -1.71
H 2.27 1.22 1.81
H 0.98 4.00 -2.35
H 1.43 2.50 0.90
C -0.87 -1.46 0.64
C 0.18 -0.54 1.22
H 0.94 -1.16 1.71
H 1.76 -0.02 -0.18
H -0.80 -4.11 -1.62
O 0.29 1.53 2.31
C 0.90 0.45 0.29
H -0.87 1.53 -0.31
H -0.40 0.24 -1.41
H -0.39 3.75 -1.13
O -1.31 0.14 3.03

Structure: C=CC[C@H]1COC(=O)[C@H]1CC(C)=O

22
C8H12O2
O -1.67 -0.74 -0.21
H 2.42 -1.38 -0.43
H -0.03 1.97 0.41
C 1.67 -0.73 -0.89
C -1.16 0.13 0.47
H -2.72 -0.43 3.51
H 3.16 0.50 -1.95
H 0.79 -1.31 -1.17
H -3.40 -0.69 1.90
C -1.52 0.37 1.91
H -1.95 1.38 1.97
H -2.04 -1.66 2.44
O 1.91 0.51 1.15
H -0.59 0.42 2.47
C 1.26 0.29 0.16
H 0.70 -0.55 -3.45
C 2.23 -0.03 -2.09
C -2.48 -0.66 2.48
C -0.06 1.01 -0.10
C 1.63 -0.02 -3.29
H 2.07 0.50 -4.13
H -0.22 1.13 -1.17

Structure: C=CCC(=O)CC(=O)CC

13
C5H3ClN2O2
C 1.12 0.56 -0.46
Cl -0.79 -2.46 -0.39
C -0.31 0.19 -0.89
C 0.24 -0.68 1.31
H 2.15 0.21 1.33
C -0.79 -0.79 0.20
N 1.30 0.06 0.81
H -0.28 -0.28 -1.87
O 0.17 -1.15 2.41
H -1.79 -0.57 0.57
C -1.14 1.39 -0.95
O 1.92 1.18 -1.11
N -1.81 2.33 -0.96

Structure: N#C[C@H]1C(=O)NC(=O)[C@@H]1Cl